# Conformers, computed (isolated molecules, atoms numbered as in the SMILES, hydrogens last, machine-learned potential, ±0.1 kcal/mol)

## CCC[C@@H](C)c1nn(C(C)=O)nc1C

conformer,shape,relative energy (kcal/mol)
1,C1-C2-C3-C4 -179°; C2-C3-C4-C5 176°; C3-C4-C6-N7 -63°; N7-N8-C9-C10 -179°,0.00
2,C1-C2-C3-C4 -180°; C2-C3-C4-C5 175°; C3-C4-C6-N7 -67°; N7-N8-C9-C10 1°,0.10
3,C1-C2-C3-C4 -179°; C2-C3-C4-C5 177°; C3-C4-C6-N7 125°; N7-N8-C9-C10 -1°,0.43
4,C1-C2-C3-C4 -179°; C2-C3-C4-C5 178°; C3-C4-C6-N7 126°; N7-N8-C9-C10 179°,0.44
5,C1-C2-C3-C4 -60°; C2-C3-C4-C5 -179°; C3-C4-C6-N7 112°; N7-N8-C9-C10 180°,0.52

## COc1n[nH]nc1C(C)(C)C#C[C@@H]1CC[C@@H]2NCCC[C@@H]12

conformer,shape,relative energy (kcal/mol)
1,C1-O2-C3-N4 2°; N6-C7-C8-C9 -3°; C15 on C16 equatorial; C13 on C21 equatorial,0.00
2,C1-O2-C3-N4 1°; N6-C7-C8-C9 -5°; C15 on C16 equatorial; C13 on C21 equatorial,0.04
3,C1-O2-C3-N4 -1°; N6-C7-C8-C9 -120°; C15 on C16 equatorial; C13 on C21 equatorial,0.26
4,C1-O2-C3-N4 -3°; N6-C7-C8-C9 -119°; C15 on C16 equatorial; C13 on C21 equatorial,0.27
5,C1-O2-C3-N4 -2°; N6-C7-C8-C9 7°,5.95